Distorted molecules: calculated positions (Å), relaxed positions (Å), forces (eV/Å, ±0.009) and work on the way back, half of force times distance (eV); atoms in the order of the SMILES, hydrogens last

O=C1OC[C@H](O)[C@H]1c1ccc(Cl)cc1

atom x y z x0 y0 z0 Fx Fy Fz work
O1 2.616 0.596 1.275 2.596 0.582 1.266 -0.917 -0.041 -0.317 0.011
C2 1.499 1.044 1.286 1.507 1.068 1.315 2.184 0.938 1.063 0.035
O3 1.314 2.362 1.662 1.302 2.356 1.693 -0.114 -0.843 0.094 0.005
C4 -0.075 2.667 1.672 -0.096 2.677 1.643 -0.445 0.112 -0.609 0.014
C5 -0.694 1.669 0.705 -0.697 1.653 0.696 -0.104 -0.709 -0.093 0.006
O6 -2.086 1.523 0.965 -2.066 1.503 0.978 0.792 0.101 0.210 0.008
C7 0.200 0.411 1.012 0.164 0.426 0.994 -2.133 0.378 -0.247 0.043
C8 0.153 -0.608 -0.068 0.177 -0.622 -0.075 0.820 -1.036 -0.538 0.019
C9 -0.669 -1.731 0.066 -0.661 -1.730 0.030 0.439 -0.204 -2.233 0.042
C10 -0.750 -2.680 -1.017 -0.726 -2.679 -0.983 -0.006 1.163 2.332 0.040
C11 0.046 -2.536 -2.117 0.059 -2.511 -2.113 0.797 1.046 -0.007 0.018
Cl12 -0.040 -3.685 -3.350 -0.010 -3.684 -3.384 -0.047 -0.821 -0.919 0.015
C13 0.945 -1.459 -2.256 0.908 -1.418 -2.239 -1.126 0.632 2.133 0.052
C14 0.996 -0.503 -1.221 0.963 -0.479 -1.219 -0.725 -0.191 -0.061 0.010
H15 -0.551 2.591 2.657 -0.536 2.570 2.634 0.346 -0.182 -0.080 0.005
H16 -0.153 3.671 1.313 -0.193 3.703 1.304 -0.224 0.615 -0.043 0.015
H17 -0.529 1.928 -0.355 -0.539 1.961 -0.341 0.002 0.218 0.403 0.006
H18 -2.476 0.974 0.285 -2.464 0.976 0.282 0.043 -0.084 -0.151 0.000
H19 -0.233 0.030 1.957 -0.206 0.000 1.931 0.432 -0.072 -0.289 0.011
H20 -1.288 -1.850 0.926 -1.266 -1.860 0.919 -0.249 -0.139 0.441 -0.004
H21 -1.383 -3.531 -0.878 -1.375 -3.539 -0.899 -0.235 -0.311 -0.229 0.003
H22 1.531 -1.331 -3.121 1.521 -1.313 -3.123 0.596 -0.058 -0.843 -0.003
H23 1.640 0.380 -1.312 1.641 0.359 -1.309 -0.123 -0.510 -0.016 0.005

Sum of the work: 0.357 eV. Energy above the relaxed shape: 0.356 eV

CC(=O)O/C=C\c1cccc(B(O)O)c1

atom x y z x0 y0 z0 Fx Fy Fz work
C1 3.890 -1.975 -2.089 3.875 -1.965 -2.115 -1.447 0.660 -1.415 0.033
C2 3.007 -2.660 -1.099 3.030 -2.633 -1.077 0.580 -1.336 1.653 0.007
O3 3.192 -3.777 -0.623 3.197 -3.730 -0.623 -0.568 1.935 -1.046 0.044
O4 2.011 -1.809 -0.685 2.013 -1.804 -0.699 0.035 -0.514 -0.083 -0.001
C5 1.134 -2.304 0.274 1.141 -2.277 0.258 -0.111 0.609 -0.513 0.012
C6 0.084 -1.598 0.711 0.116 -1.546 0.705 1.829 2.604 -2.269 0.104
C7 -0.312 -0.170 0.349 -0.318 -0.196 0.346 0.226 -2.068 0.020 0.026
C8 0.345 0.602 -0.616 0.314 0.612 -0.609 -1.239 0.927 0.489 0.026
C9 -0.188 1.890 -0.875 -0.170 1.885 -0.886 2.082 -0.999 -1.275 0.028
C10 -1.280 2.370 -0.231 -1.287 2.377 -0.220 -0.925 0.418 0.822 0.009
C11 -1.936 1.622 0.751 -1.940 1.596 0.738 0.198 -0.871 -0.104 0.012
B12 -3.173 2.163 1.518 -3.190 2.136 1.496 -0.748 0.437 -0.307 0.004
O13 -3.638 3.448 1.173 -3.625 3.397 1.197 0.144 -1.416 0.899 0.048
O14 -3.800 1.314 2.422 -3.784 1.323 2.421 0.406 0.812 -0.499 0.007
C15 -1.464 0.316 0.973 -1.441 0.320 1.004 0.279 1.182 0.265 0.010
H16 4.661 -2.644 -2.423 4.663 -2.639 -2.426 0.287 -0.161 0.006 0.000
H17 4.299 -1.037 -1.685 4.301 -1.052 -1.703 -0.200 -0.412 -0.103 0.004
H18 3.218 -1.713 -2.984 3.256 -1.687 -2.967 1.084 -0.208 1.198 0.028
H19 1.366 -3.295 0.580 1.357 -3.272 0.609 0.044 -0.506 0.297 -0.002
H20 -0.447 -2.055 1.446 -0.484 -2.044 1.455 -1.674 -1.172 1.923 0.033
H21 1.191 0.218 -1.148 1.181 0.244 -1.133 0.195 0.060 -0.078 -0.001
H22 0.327 2.491 -1.634 0.331 2.494 -1.625 -0.341 -0.145 0.339 0.001
H23 -1.658 3.347 -0.442 -1.657 3.369 -0.441 -0.048 0.463 -0.184 0.005
H24 -4.417 3.662 1.698 -4.396 3.691 1.683 0.132 0.201 -0.230 0.006
H25 -4.565 1.695 2.855 -4.545 1.696 2.867 -0.012 -0.042 0.020 0.000
H26 -1.938 -0.252 1.746 -1.940 -0.293 1.745 -0.211 -0.459 0.175 0.010

Sum of the work: 0.451 eV. Energy above the relaxed shape: 0.454 eV

C=C[C@H](N/C=C/N(C)C)[C@H]1CO1

atom x y z x0 y0 z0 Fx Fy Fz work
C1 1.586 2.280 -0.543 1.611 2.306 -0.589 1.053 2.586 -2.400 0.102
C2 0.696 1.802 0.342 0.827 1.810 0.366 5.333 -2.794 -1.791 0.317
C3 1.094 0.507 0.992 1.106 0.526 1.099 -0.411 1.803 3.228 0.187
N4 -0.086 -0.267 1.267 -0.105 -0.211 1.376 8.795 8.855 15.334 1.000
C5 -0.545 -0.928 0.458 -0.716 -0.910 0.318 -11.744 -12.255 -19.771 2.278
C6 -0.399 -0.812 -1.015 -0.380 -0.828 -0.979 2.466 2.308 9.587 0.178
N7 -0.989 -1.563 -1.839 -0.978 -1.544 -2.029 3.622 2.196 -10.164 1.006
C8 -1.924 -2.397 -1.728 -2.099 -2.373 -1.657 -7.452 -1.689 7.033 0.881
C9 -1.338 -0.746 -3.156 -1.264 -0.713 -3.184 5.210 -1.215 -0.966 0.186
C10 1.761 0.874 2.544 1.775 0.885 2.413 6.140 -0.791 -15.870 1.078
C11 1.022 1.214 3.490 1.012 1.233 3.606 -4.039 4.059 10.905 0.691
O12 1.593 -0.096 3.370 1.645 -0.053 3.480 0.224 -3.571 3.610 0.128
H13 2.557 1.764 -1.022 2.481 1.762 -0.937 -2.446 0.826 1.685 0.164
H14 1.437 3.363 -1.008 1.403 3.259 -1.052 0.201 -2.411 0.971 0.101
H15 -0.165 2.236 0.620 -0.050 2.352 0.702 -2.746 1.627 0.946 -0.025
H16 1.904 -0.083 0.577 1.819 -0.070 0.511 -0.043 0.026 -0.875 0.031
H17 0.127 -0.860 2.081 0.040 -0.808 2.181 -0.089 0.837 0.556 0.053
H18 -1.542 -1.664 0.607 -1.533 -1.538 0.642 2.670 1.922 0.457 0.141
H19 0.381 -0.222 -1.397 0.416 -0.175 -1.306 0.814 0.871 -0.415 0.016
H20 -2.838 -1.750 -1.311 -2.931 -1.790 -1.234 0.082 -0.744 0.112 0.015
H21 -2.431 -2.764 -2.478 -2.458 -2.897 -2.541 -1.330 -1.848 -4.863 0.294
H22 -1.993 -3.176 -0.987 -1.786 -3.112 -0.921 1.302 -0.435 0.632 0.142
H23 -0.279 -0.135 -3.557 -0.376 -0.143 -3.451 -3.060 -1.485 1.518 0.235
H24 -1.438 -1.526 -3.996 -1.536 -1.346 -4.028 -0.677 1.408 1.377 0.138
H25 -2.108 -0.040 -2.915 -2.084 -0.006 -2.997 -0.684 0.184 -0.240 0.005
H26 2.761 1.241 2.281 2.771 1.298 2.301 -0.191 0.134 0.600 0.009
H27 0.019 1.168 3.612 -0.068 1.208 3.561 -3.158 0.044 -0.762 0.158
H28 1.416 1.827 4.323 1.456 1.880 4.351 0.156 -0.448 -0.433 -0.015

Sum of the work: 9.493 eV. Energy above the relaxed shape: 8.946 eV

COc1ccc([C@H](Br)CCBr)cc1

atom x y z x0 y0 z0 Fx Fy Fz work
C1 1.932 -3.215 -1.934 1.957 -3.225 -1.959 1.340 -0.292 -1.851 0.041
O2 2.349 -1.928 -1.568 2.341 -1.913 -1.593 -0.666 0.788 0.278 0.005
C3 1.337 -1.073 -1.164 1.358 -1.083 -1.161 0.815 -2.459 -0.914 0.019
C4 0.018 -1.459 -1.089 0.019 -1.439 -1.049 -1.506 2.182 1.260 0.046
C5 -0.902 -0.476 -0.589 -0.903 -0.495 -0.592 -0.274 -1.923 -0.770 0.020
C6 -0.505 0.795 -0.218 -0.512 0.789 -0.247 -1.147 -0.209 -0.220 0.008
C7 -1.501 1.761 0.279 -1.518 1.753 0.298 -1.325 0.351 1.591 0.025
Br8 -1.625 3.318 -0.875 -1.659 3.340 -0.858 0.042 0.308 -0.164 0.001
C9 -1.201 2.253 1.745 -1.215 2.231 1.711 -2.317 -1.557 -1.184 0.053
C10 -1.088 1.089 2.702 -1.085 1.089 2.697 0.502 -0.097 0.163 0.000
Br11 -2.767 0.118 2.902 -2.755 0.096 2.881 0.045 0.049 -0.070 0.000
C12 0.798 1.150 -0.346 0.840 1.131 -0.368 2.988 -0.869 -0.838 0.080
C13 1.730 0.169 -0.848 1.765 0.210 -0.818 0.752 4.348 1.569 0.126
H14 1.538 -3.755 -1.115 1.529 -3.761 -1.110 -0.621 -0.523 0.929 0.007
H15 2.892 -3.721 -2.238 2.865 -3.722 -2.281 -1.210 0.375 0.035 0.015
H16 1.193 -3.185 -2.779 1.238 -3.210 -2.779 0.721 -0.135 0.648 0.018
H17 -0.327 -2.432 -1.308 -0.323 -2.430 -1.306 -0.247 -0.702 -0.258 -0.001
H18 -1.974 -0.755 -0.526 -1.944 -0.778 -0.500 0.835 0.231 0.035 0.010
H19 -2.531 1.359 0.263 -2.511 1.313 0.257 0.682 0.006 -0.081 0.007
H20 -1.989 2.929 2.070 -1.991 2.923 2.037 -0.057 0.040 -0.075 0.001
H21 -0.321 2.780 1.688 -0.267 2.776 1.710 2.216 1.183 0.213 0.060
H22 -0.838 1.434 3.704 -0.855 1.449 3.694 -0.030 -0.071 -0.091 0.000
H23 -0.345 0.351 2.373 -0.345 0.359 2.383 -0.298 0.222 0.108 0.001
H24 1.156 2.163 -0.097 1.165 2.135 -0.126 -0.218 -0.677 -0.188 0.011
H25 2.800 0.480 -0.901 2.809 0.467 -0.921 -1.023 -0.571 -0.122 0.000

Sum of the work: 0.556 eV. Energy above the relaxed shape: 0.555 eV